Relaxed molecules, calculated positions (Å). Atoms in the order of the SMILES, hydrogens last

atom x y z
C1 0.167 1.905 -1.005
C2 0.671 0.803 -0.455
C3 0.547 0.425 0.997
O4 -0.652 0.926 1.580
C5 -1.785 0.275 1.281
C6 -1.911 -0.800 0.495
N7 -3.236 -1.350 0.318
O8 -4.187 -0.827 0.887
O9 -3.314 -2.330 -0.412
S10 1.435 -0.406 -1.526
C11 3.092 -0.308 -0.832
O12 0.893 -1.723 -1.106
H13 -0.354 2.637 -0.402
H14 0.252 2.082 -2.068
H15 0.594 -0.660 1.103
H16 1.349 0.874 1.579
H17 -2.650 0.710 1.757
H18 -1.147 -1.327 -0.055
H19 3.692 -1.038 -1.371
H20 3.486 0.695 -0.985
H21 3.058 -0.568 0.224

SMILES: C=C(CO/C=C/[N+](=O)[O-])[S@@](C)=O

---

atom x y z
N1 -2.898 -0.289 1.780
C2 -2.179 0.272 1.070
C3 -1.224 0.962 0.188
N4 -0.461 0.026 -0.600
C5 -0.413 0.133 -1.960
O6 0.301 -0.536 -2.671
C7 0.434 -0.883 0.063
C8 1.645 -0.174 0.627
O9 1.829 1.014 0.600
O10 2.491 -1.049 1.187
H11 -1.775 1.619 -0.482
H12 -0.567 1.583 0.800
H13 -1.110 0.889 -2.348
H14 0.768 -1.622 -0.663
H15 -0.075 -1.406 0.874
H16 3.233 -0.541 1.536

SMILES: N#CCN(C=O)CC(=O)O